**Reaction enthalpies from bond strengths, computed (gas phase, 298.15 K, bond dissociation enthalpies in kJ/mol, ±2 kJ/mol)**

N#CCC(=O)Br + OO -> O=C(Br)CO + N#CO
Broken: C-C in N#CCC(=O)Br 460, O-O in OO 210
Formed: C-O in O=C(Br)CO 373, C-O in N#CO 492
ΔH = 670 - 865 = -195 kJ/mol

N#Cc1ccc(CC(=O)Br)cc1 + O -> N#CO + O=C(Br)Cc1ccccc1
Broken: C-C in N#Cc1ccc(CC(=O)Br)cc1 557, O-H in O 496
Formed: C-O in N#CO 492, C-H in O=C(Br)Cc1ccccc1 473
ΔH = 1053 - 965 = 88 kJ/mol